Calculated heats of reaction (isolated molecules, 298.15 K, ±3 kJ/mol):

reaction	type	reaction enthalpy (kJ/mol)	Gibbs energy of reaction (kJ/mol)
C=CCNC(=O)CS(C)(=O)=O + Br (hydrogen bromide) = CC(Br)CNC(=O)CS(C)(=O)=O	addition of hydrogen bromide to the C=C bond	-85	-37
COC(=O)c1cccc(NCN(C)C)c1 + C (methane) = COC=O (methyl formate) + Cc1cccc(NCN(C)C)c1	exchange of groups with methane	44	31
CSc1ccc2cc(C)oc2c1 + ClCl (chlorine) = CSc1ccc2cc(C)oc2c1Cl + Cl (hydrogen chloride)	chlorination of the aromatic ring	-114	-111
C1CNC2CNCSC2C1 + OO (hydrogen peroxide) = O=S1CNCC2NCCCC21 + O (water)	oxidation of the sulfur atom with hydrogen peroxide	-214	-209
CN1CC(S)(NC(=O)c2cnns2)CC1CCO + ClCl (chlorine) = CN1CC(S)(NC(=O)c2cnns2)CC1C(Cl)CO + Cl (hydrogen chloride)	chlorination of a saturated carbon	-115	-115